Geometry (computed, isolated molecules, Å, at the energy minimum)

52
C17H28BrN5O
H -2.939 2.481 -0.154
H -2.849 -3.846 0.757
H 2.418 -1.190 -0.319
C -3.521 -0.179 -0.836
H 5.291 0.705 1.156
C -1.825 -2.135 1.800
H -2.287 -1.561 2.602
C 1.627 0.319 -2.081
O -1.038 1.369 -1.393
H -1.623 -3.860 -1.657
H 3.281 -1.597 1.168
C 1.691 1.332 -1.004
C 4.324 0.726 1.670
C -2.991 0.415 0.485
H 1.040 0.543 0.822
H -3.588 0.615 -1.578
H 2.317 2.882 1.115
N 3.226 0.437 0.755
N 0.690 1.018 0.005
H -1.146 -2.860 2.244
C -2.784 -2.759 0.759
H -0.068 -1.445 0.623
H -1.209 0.590 1.669
H -0.305 -2.682 -1.700
C 2.973 2.859 0.241
H -3.792 -2.349 0.809
N 2.377 3.599 -0.857
H -3.464 -0.131 1.306
C -0.634 0.916 -0.338
H 3.943 3.274 0.494
Br 4.515 1.372 -1.645
N 1.552 2.663 -1.587
C -1.490 0.192 0.686
N 1.532 -0.529 -2.862
H 0.582 2.941 -1.524
C -2.669 -1.314 -1.421
H -3.076 2.277 1.601
H -0.491 -3.758 -0.306
H 4.187 1.697 2.135
C -1.150 -1.306 0.679
C -1.034 -3.170 -1.050
C -1.931 -2.143 -0.384
H -1.927 -0.889 -2.100
H 4.324 -0.030 2.452
H -3.298 -1.976 -2.022
H -4.540 -0.529 -0.657
C 3.282 -0.949 0.294
H -4.471 1.985 0.563
H 3.123 3.832 -1.503
H 4.184 -1.139 -0.295
C 3.051 1.409 -0.249
C -3.388 1.878 0.634
SMILES: C[C@H]1CC[C@]2(C)CC[C@@H]2[C@H]1C(=O)N[C@@]1(C#N)NNC[C@@]1(Br)N(C)C

41
C11H20N6O3S
C 0.589 -0.128 0.432
C 2.134 0.738 -1.188
S 1.474 -0.504 -3.547
O 1.472 -1.804 -4.142
H 0.696 1.790 -0.187
N -1.087 1.548 3.260
H -0.560 0.194 -4.030
C -0.690 0.175 1.200
O -1.627 -2.913 0.862
H 2.648 -1.950 -0.375
H -1.524 0.831 3.811
H 0.600 -2.247 0.653
C 1.808 -1.769 -1.049
N -1.241 3.215 4.992
C -0.191 3.439 2.660
N -0.657 -1.840 -0.884
N -0.033 2.557 1.612
O 2.107 0.574 -4.248
C -0.844 2.833 3.695
N 0.800 0.872 -0.616
C -0.587 1.427 2.004
H -2.081 3.775 4.984
N -0.098 -0.124 -3.185
C -1.659 -2.543 -0.304
C 0.569 -1.538 -0.175
H 1.432 -0.106 1.144
H 0.173 4.450 2.611
H -2.946 -3.924 -1.267
H 3.270 -0.745 -2.246
H 2.331 1.566 -1.867
H -0.753 -1.521 -1.837
H 2.912 0.741 -0.412
H -3.737 -2.448 -0.735
H -0.515 3.732 5.463
C -2.836 -2.844 -1.198
H -0.924 -0.670 1.849
H -0.103 0.588 -2.446
H -1.511 0.260 0.485
C 2.234 -0.591 -1.931
H 1.680 -2.667 -1.652
H -2.726 -2.429 -2.198
SMILES: CC(=O)N[C@H]1C[C@@H](S(N)(=O)=O)CN[C@H]1Cc1ncc(N)[nH]1

41
C11H20N6O3S
C -0.463 -3.006 0.733
O 0.112 1.801 2.223
H 0.585 -0.699 -1.350
H 0.251 -0.488 1.670
H -1.485 0.835 -0.303
C -1.564 2.999 1.011
H 1.875 5.606 -0.318
N -0.879 0.731 0.492
H 1.699 2.920 0.867
H 2.324 0.522 0.822
S -1.592 -4.372 0.605
H -2.169 2.877 0.115
H -2.218 3.164 1.865
H 0.322 -3.164 -1.262
C 0.987 -0.716 -0.332
H 1.252 -4.061 -0.060
H -0.926 3.873 0.899
N 1.004 5.132 -0.518
H 2.107 -2.033 0.751
N 1.630 -2.015 -0.143
H -3.153 -4.110 -0.949
H -1.955 -1.549 1.301
C -0.170 -0.521 0.663
O -0.822 -5.573 0.701
H 0.495 5.680 -1.195
H -1.886 -5.074 -1.479
C 1.645 1.667 -0.832
C 1.207 3.824 -0.991
C 0.981 3.197 -2.183
N 1.253 1.845 -2.070
N -2.155 -4.263 -0.941
C 2.057 0.368 -0.226
O -2.693 -4.117 1.480
H 2.941 -0.002 -0.747
C -0.700 1.801 1.305
H -1.635 -1.647 -0.435
H -0.097 -3.103 1.760
C -1.170 -1.671 0.556
C 0.710 -3.135 -0.241
H 0.648 3.634 -3.108
N 1.645 2.842 -0.136
SMILES: CC(=O)N[C@H]1C[C@@H](S(N)(=O)=O)CN[C@@H]1Cc1ncc(N)[nH]1

25
C5H12N5O2P
H -3.092 -0.398 0.716
N -0.352 1.047 2.370
H -0.868 1.467 -1.359
H 3.097 -0.346 -1.996
H -2.181 -1.713 -0.060
C 2.070 -0.632 -1.767
O 0.142 -0.615 0.066
P 1.539 0.240 -0.256
H -1.814 -1.261 1.607
H 2.022 -1.713 -1.633
H 2.531 -1.673 0.874
C -0.942 1.238 1.133
N -1.501 -0.208 -2.211
C -1.091 0.119 0.137
C -2.120 -0.879 0.636
C 2.614 -0.589 0.957
H 3.647 -0.288 0.781
H 2.326 -0.280 1.960
N -0.380 2.147 2.970
N -1.339 2.462 0.980
N -1.485 0.702 -1.119
H 1.442 -0.338 -2.608
O -0.992 3.078 2.139
H -0.844 -0.963 -2.045
H -2.428 -0.604 -2.270
SMILES: CP(C)O[C@](C)(NN)c1nnon1

33
C11H20N2
C -1.047 1.006 0.241
H 0.971 -1.520 -2.917
H -3.010 0.270 0.794
H -1.228 -2.376 -2.577
C -0.219 -1.038 1.173
C -1.447 -0.627 2.014
H -0.138 -2.118 1.056
H 3.121 1.458 0.473
H -1.150 -0.367 3.029
H 1.723 3.114 0.597
H 2.835 0.142 -1.376
C 0.769 -0.278 -1.126
C 1.261 2.226 0.164
C -2.090 0.579 1.284
H 1.109 2.442 -0.902
C -0.073 2.005 0.869
C -0.715 -2.142 -1.646
H -2.160 -1.445 2.087
H 1.452 -2.321 -1.430
H -0.709 -3.050 -1.044
C 2.142 -0.005 -0.537
H 0.158 1.694 1.891
H -2.329 1.396 1.966
N 2.176 1.114 0.404
H -1.508 1.472 -0.637
H 0.704 -0.677 1.628
N -1.449 -1.094 -0.927
H -0.599 2.961 0.944
C 0.726 -1.629 -1.862
H 0.534 0.507 -1.852
H 2.478 -0.899 -0.005
H -1.856 -0.463 -1.609
C -0.433 -0.335 -0.169
SMILES: C1C[C@H]2CCNC[C@H]3CCN[C@]23C1

18
C6H8N2O2
O 1.038 0.111 1.221
H 1.334 1.733 -0.031
C 0.543 0.099 -1.143
C -0.085 0.652 1.757
H 2.443 0.356 -0.199
C 1.407 0.645 -0.032
H -1.202 -2.269 -1.998
N -0.416 -0.695 -0.919
H 0.371 -0.131 3.683
H -2.256 -0.877 -1.831
C -0.475 -0.076 3.003
H -0.914 -0.824 -2.998
H -0.760 -1.093 2.740
N 1.246 0.953 -3.513
C -1.228 -1.181 -2.015
H -1.308 0.435 3.473
C 0.920 0.572 -2.469
O -0.657 1.589 1.271
SMILES: C/N=C(\C#N)COC(C)=O